Effects of one substituent (calculated, gas phase, 298.15 K, from a machine-learned potential, ±0.6 kcal/mol)

Bond dissociation enthalpy:

substituent: molecule | product | bond dissociation enthalpy (kcal/mol)
methoxymethyl: COCc1cccc(CC(C)=O)c1 | COCc1cccc([CH]C(C)=O)c1 + [H] | 83.6
chloromethyl: CC(=O)Cc1cccc(CCl)c1 | CC(=O)[CH]c1cccc(CCl)c1 + [H] | 83.9
2-thienyl: CC(=O)Cc1cccc(-c2cccs2)c1 | CC(=O)[CH]c1cccc(-c2cccs2)c1 + [H] | 84.0
dimethoxyphosphoryl: COP(=O)(OC)c1cccc(CC(C)=O)c1 | COP(=O)(OC)c1cccc([CH]C(C)=O)c1 + [H] | 84.1
phosphono: CC(=O)Cc1cccc(P(=O)(O)O)c1 | CC(=O)[CH]c1cccc(P(=O)(O)O)c1 + [H] | 84.1
bromo: CC(=O)Cc1cccc(Br)c1 | CC(=O)[CH]c1cccc(Br)c1 + [H] | 84.2
acetoxy: CC(=O)Cc1cccc(OC(C)=O)c1 | CC(=O)[CH]c1cccc(OC(C)=O)c1 + [H] | 84.3
hydroperoxy: CC(=O)Cc1cccc(OO)c1 | CC(=O)[CH]c1cccc(OO)c1 + [H] | 84.7
carbamoyl: CC(=O)Cc1cccc(C(N)=O)c1 | CC(=O)[CH]c1cccc(C(N)=O)c1 + [H] | 84.7

cyclopropyl: OCc1ccc(C2CC2)o1 | OCc1[c]cc(C2CC2)o1 + [H] | 119.4
amino: Nc1ccc(CO)o1 | Nc1c[c]c(CO)o1 + [H] | 119.6
acetamido: CC(=O)Nc1ccc(CO)o1 | CC(=O)Nc1c[c]c(CO)o1 + [H] | 119.6
hydroxy: OCc1ccc(O)o1 | OCc1[c]cc(O)o1 + [H] | 119.7
aminomethyl: NCc1ccc(CO)o1 | NCc1c[c]c(CO)o1 + [H] | 119.8
4-methylphenyl: Cc1ccc(-c2ccc(CO)o2)cc1 | Cc1ccc(-c2c[c]c(CO)o2)cc1 + [H] | 120.0
bromo: OCc1ccc(Br)o1 | OCc1[c]cc(Br)o1 + [H] | 120.0
hydroxymethyl: OCc1ccc(CO)o1 | OCc1[c]cc(CO)o1 + [H] | 120.0
fluoro: OCc1ccc(F)o1 | OCc1[c]cc(F)o1 + [H] | 120.1
chloro: OCc1ccc(Cl)o1 | OCc1[c]cc(Cl)o1 + [H] | 120.1
H: OCc1ccco1 (furfuryl alcohol) | OCc1[c]cco1 + [H] | 120.1
methoxycarbonyl: COC(=O)c1ccc(CO)o1 | COC(=O)c1c[c]c(CO)o1 + [H] | 120.3
oxiranyl: OCc1ccc(C2CO2)o1 | OCc1[c]cc(C2CO2)o1 + [H] | 120.3
methylsulfonyl: CS(=O)(=O)c1ccc(CO)o1 | CS(=O)(=O)c1c[c]c(CO)o1 + [H] | 120.5

Proton affinity:

substituent: molecule | product | proton affinity (kcal/mol)
carbamoyl: NC(=O)C(N)C(=O)NCOc1ccccc1 | NC(=O)C(N)C(=[OH+])NCOc1ccccc1 | 213.6
cyanomethyl: N#CCC(N)C(=O)NCOc1ccccc1 | N#CCC(N)C(=[OH+])NCOc1ccccc1 | 213.9
H: NCC(=O)NCOc1ccccc1 | NCC(=[OH+])NCOc1ccccc1 | 217.7
methoxycarbonyl: COC(=O)C(N)C(=O)NCOc1ccccc1 | COC(=O)C(N)C(=[OH+])NCOc1ccccc1 | 218.0
2-thienyl: NC(C(=O)NCOc1ccccc1)c1cccs1 | NC(C(=[OH+])NCOc1ccccc1)c1cccs1 | 220.3
cyclopropyl: NC(C(=O)NCOc1ccccc1)C1CC1 | NC(C(=[OH+])NCOc1ccccc1)C1CC1 | 220.7
2-hydroxyethyl: NC(CCO)C(=O)NCOc1ccccc1 | NC(CCO)C(=[OH+])NCOc1ccccc1 | 222.4
trimethylsilyl: C[Si](C)(C)C(N)C(=O)NCOc1ccccc1 | C[Si](C)(C)C(N)C(=[OH+])NCOc1ccccc1 | 224.0